**Computed conformers (gas phase, atoms numbered as in the SMILES, hydrogens last, ±0.4 kJ/mol)**

**O=S(=O)(N[C@H]1CN[C@@H]1CCO)[C@@H]1CSc2nnccc2C1**

conformer: shape, ΔE (kJ/mol)
1: O1-S2-N4-C5 131°; S2-N4-C5-C6 136°; N7-C8-C9-C10 -157°; C8-C9-C10-O11 -52°; C9-C10-O11-H32 161°, 0.0
2: O1-S2-N4-C5 -132°; S2-N4-C5-C6 -51°; N7-C8-C9-C10 -174°; C8-C9-C10-O11 65°; C9-C10-O11-H32 176°; hydrogen bond N4-H···O11 2.18 Å, 0.1
3: O1-S2-N4-C5 152°; S2-N4-C5-C6 169°; N7-C8-C9-C10 60°; C8-C9-C10-O11 57°; C9-C10-O11-H32 177°, 3.7
4: O1-S2-N4-C5 -168°; S2-N4-C5-C6 179°; N7-C8-C9-C10 174°; C8-C9-C10-O11 68°; C9-C10-O11-H32 -96°; hydrogen bond O11-H···O3 1.84 Å, 6.7
5: O1-S2-N4-C5 4°; S2-N4-C5-C6 175°; N7-C8-C9-C10 66°; C8-C9-C10-O11 -63°; C9-C10-O11-H32 61°; hydrogen bond O11-H···N7 2.20 Å, 7.4

**C=CC[C@H](C)OC(=O)Cc1ccc(C)cc1**

1: C1-C2-C3-C4 -114°; C2-C3-C4-C5 -177°; C3-C4-O6-C7 -98°; C4-O6-C7-O8 -6°; O6-C7-C9-C10 -78°, 0.0
2: C1-C2-C3-C4 -113°; C2-C3-C4-C5 -178°; C3-C4-O6-C7 -97°; C4-O6-C7-O8 -7°; O6-C7-C9-C10 -73°, 0.1
3: C1-C2-C3-C4 -116°; C2-C3-C4-C5 63°; C3-C4-O6-C7 -75°; C4-O6-C7-O8 -8°; O6-C7-C9-C10 -72°, 1.2
4: C1-C2-C3-C4 2°; C2-C3-C4-C5 -173°; C3-C4-O6-C7 -150°; C4-O6-C7-O8 -5°; O6-C7-C9-C10 -81°, 4.3
5: C1-C2-C3-C4 -120°; C2-C3-C4-C5 61°; C3-C4-O6-C7 -150°; C4-O6-C7-O8 -2°; O6-C7-C9-C10 -62°, 6.6

**O=C(CS)/N=C/CCl**

1: O1-C2-C3-S4 112°; C2-C3-S4-H11 72°; O1-C2-N5-C6 -66°; N5-C6-C7-Cl8 118°, 0.0
2: O1-C2-C3-S4 -22°; C2-C3-S4-H11 35°; O1-C2-N5-C6 53°; N5-C6-C7-Cl8 -124°, 2.1
3: O1-C2-C3-S4 -6°; C2-C3-S4-H11 12°; O1-C2-N5-C6 -60°; N5-C6-C7-Cl8 124°, 3.4
4: O1-C2-C3-S4 102°; C2-C3-S4-H11 63°; O1-C2-N5-C6 44°; N5-C6-C7-Cl8 -123°, 3.4
5: O1-C2-C3-S4 -5°; C2-C3-S4-H11 -177°; O1-C2-N5-C6 50°; N5-C6-C7-Cl8 -124°, 6.9

**O=C(CS)/N=C\CCl**

1: O1-C2-C3-S4 105°; C2-C3-S4-H11 72°; O1-C2-N5-C6 -71°; N5-C6-C7-Cl8 -130°, 0.0
2: O1-C2-C3-S4 99°; C2-C3-S4-H11 -69°; O1-C2-N5-C6 -68°; N5-C6-C7-Cl8 -134°, 0.7
3: O1-C2-C3-S4 -30°; C2-C3-S4-H11 42°; O1-C2-N5-C6 67°; N5-C6-C7-Cl8 133°, 5.0
4: O1-C2-C3-S4 0°; C2-C3-S4-H11 -1°; O1-C2-N5-C6 -78°; N5-C6-C7-Cl8 -121°, 6.5
5: O1-C2-C3-S4 -99°; C2-C3-S4-H11 -63°; O1-C2-N5-C6 -55°; N5-C6-C7-Cl8 -139°, 8.2